Calculated reaction thermochemistry (gas phase, 298.15 K, ±0.4 kcal/mol):

reaction	type	reaction enthalpy (kcal/mol)	Gibbs energy of reaction (kcal/mol)	log10 K
C=CS + hydrogen bromide (Br) -> SCCBr	addition of hydrogen bromide to the C=C bond	-16.6	-6.3	4.7
C=CS + bromine (BrBr) -> SC(Br)CBr	addition of bromine to the C=C bond	-25.4	-14.5	10.6